Calculated bond dissociation enthalpy by substituent (isolated molecules, 298.15 K, from a machine-learned potential, ±1.8 kJ/mol)

substituent,molecule,product,bond dissociation enthalpy (kJ/mol)
4-(trifluoromethyl)phenyl,O=CN(CS)Cc1ccc(C(F)(F)F)cc1,O=CN([CH]c1ccc(C(F)(F)F)cc1)CS + [H],361.4
dihydroxyboryl,O=CN(CS)CB(O)O,O=CN([CH]B(O)O)CS + [H],368.7
chloromethyl,O=CN(CS)CCCl,O=CN([CH]CCl)CS + [H],391.1
H,CN(C=O)CS,[CH2]N(C=O)CS + [H],396.6
bromo,O=CN(CS)CBr,O=CN([CH]Br)CS + [H],404.0
trifluoromethyl,O=CN(CS)CC(F)(F)F,O=CN([CH]C(F)(F)F)CS + [H],405.6
2-hydroxyethyl,O=CN(CS)CCCO,O=CN([CH]CCO)CS + [H],407.5